Computed positions (Å) and forces (eV/Å, ±0.009), a distorted molecule. Atoms in the order of the SMILES, hydrogens last

N[C@@H](CO)C(=O)NCC1CC1

Energy above the relaxed shape: 6.45 eV

{"atoms": ["N", "C", "C", "O", "C", "O", "N", "C", "C", "C", "C", "H", "H", "H", "H", "H", "H", "H", "H", "H", "H", "H", "H", "H", "H"],
 "positions": [[-1.87, -1.48, -0.21], [-1.01, -1.94, -1.02], [-1.25, -1.94, -2.36], [-1.5, -0.69, -2.96], [0.22, -1.0, -0.79], [0.96, -0.91, -1.62], [0.47, -0.58, 0.58], [1.41, 0.31, 0.69], [1.14, 1.18, 1.83], [1.56, 2.57, 1.95], [0.2, 2.53, 1.59], [-2.31, -0.53, -0.5], [-2.75, -2.15, -0.04], [-0.73, -2.94, -0.68], [-2.23, -2.63, -2.71], [-0.56, -2.44, -3.06], [-0.67, -0.22, -3.01], [-0.22, -0.69, 1.18], [2.2, -0.26, 1.02], [1.84, 1.17, -0.03], [0.99, 0.82, 2.9], [1.89, 3.23, 2.9], [2.34, 3.02, 1.07], [-0.66, 2.88, 2.07], [0.01, 2.6, 0.62]],
 "forces": [[-11.85, 3.14, 6.63], [7.4, -1.64, 0.73], [-3.53, -2.95, -9.13], [-0.9, 0.7, 0.42], [-5.56, -3.3, 8.79], [7.65, 2.36, -7.74], [-2.46, -3.51, -8.5], [4.76, 5.92, 1.73], [-2.57, 2.31, 4.69], [6.34, 5.22, -0.49], [-0.46, -2.44, 1.54], [1.1, -2.15, 0.48], [2.39, 2.0, -0.53], [0.51, -0.34, -0.13], [1.91, 1.8, 1.5], [0.59, -0.01, 1.13], [0.45, 0.09, -0.04], [-3.67, -0.09, 2.92], [3.43, -0.69, 0.23], [-1.61, -2.58, -0.05], [0.03, -0.33, -1.84], [-0.8, -2.42, -1.68], [-2.1, -1.31, 2.16], [-0.5, -0.09, 1.67], [-0.54, 0.32, -4.49]]}